Calculated vibrations of C[C@@H]1CC[C@@H]2CCNC[C@@H]2C[C@H]1S(=O)(=O)c1cccn1C(N)=O, C16H25N3O3S (gas phase, harmonic):

Harmonic vibrations (cm^-1): 23, 32, 52, 64, 77, 102, 116, 158, 165, 178, 200, 211, 226, 246, 269, 275, 279, 289, 330, 332, 352, 363, 381, 399, 420, 431, 454, 467, 477, 511, 523, 544, 577, 590, 611, 624, 662, 670, 684, 708, 737, 774, 776, 782, 800, 818, 838, 849, 876, 892, 901, 915, 923, 944, 964, 983, 1008, 1018, 1026, 1031, 1054, 1085, 1086, 1092, 1117, 1121, 1132, 1136, 1152, 1160, 1170, 1180, 1187, 1208, 1212, 1216, 1233, 1255, 1261, 1270, 1292, 1303, 1308, 1322, 1339, 1347, 1359, 1362, 1372, 1381, 1385, 1390, 1394, 1397, 1407, 1410, 1415, 1420, 1437, 1445, 1469, 1479, 1487, 1491, 1495, 1503, 1511, 1512, 1514, 1527, 1573, 1658, 1802, 2951, 2977, 3008, 3023, 3024, 3029, 3034, 3037, 3039, 3050, 3053, 3058, 3063, 3080, 3084, 3097, 3099, 3104, 3162, 3260, 3273, 3292, 3450, 3534, 3686
Zero-point energy: 1084 kJ/mol
Entropy at 298.15 K (vibrations below 60 cm^-1 counted as 60): 619.3 J/(mol K)
Rotational constants (GHz): 0.465, 0.158, 0.148